# Geometry of COC(=O)[C@@H]1CCC[C@@H](C(C)=O)N1, C9H15NO3, computed (gas phase, Å, at the energy minimum)

Rotational constants (GHz): 1.425, 0.480, 0.427

28
C9H15NO3
C 1.42 -2.99 -2.59
O 0.76 -1.82 -2.10
C 0.91 -1.61 -0.79
O 1.51 -2.35 -0.05
C 0.29 -0.30 -0.36
C 1.31 0.82 -0.57
C 0.76 2.13 -0.02
C 0.37 1.97 1.45
C -0.60 0.80 1.62
C -2.01 1.14 1.13
C -2.97 -0.00 0.98
O -2.34 2.29 0.90
N -0.16 -0.45 1.02
H 1.20 -3.03 -3.65
H 1.03 -3.88 -2.09
H 2.49 -2.93 -2.42
H -0.58 -0.10 -0.99
H 2.23 0.55 -0.04
H 1.55 0.91 -1.63
H -0.11 2.43 -0.60
H 1.50 2.92 -0.12
H 1.26 1.76 2.04
H -0.09 2.88 1.83
H -0.73 0.60 2.69
H -2.73 -0.57 0.08
H -3.98 0.39 0.90
H -2.88 -0.70 1.81
H 0.58 -0.88 1.56